**Conformers, computed (gas phase, atoms numbered as in the SMILES, hydrogens last, ±0.4 kJ/mol)**

**CC(=O)O[C@H](C[SiH3])c1ccc(C)cc1**

conformer: shape | relative energy (kJ/mol)
- 1: C1-C2-O4-C5 -176°; C2-O4-C5-C6 -159°; O4-C5-C6-Si7 -178°; O4-C5-C8-C9 -126° | 0.0
- 2: C1-C2-O4-C5 178°; C2-O4-C5-C6 -81°; O4-C5-C6-Si7 -177°; O4-C5-C8-C9 53° | 0.2
- 3: C1-C2-O4-C5 -176°; C2-O4-C5-C6 -157°; O4-C5-C6-Si7 52°; O4-C5-C8-C9 60° | 2.0
- 4: C1-C2-O4-C5 178°; C2-O4-C5-C6 -79°; O4-C5-C6-Si7 -57°; O4-C5-C8-C9 19° | 4.2
- 5: C1-C2-O4-C5 -176°; C2-O4-C5-C6 -156°; O4-C5-C6-Si7 -63°; O4-C5-C8-C9 -157° | 5.5

**COC(CN)(CO)OC**

- 1: C1-O2-C3-C4 -63°; O2-C3-C4-N5 -46°; C3-C4-N5-H15 44°; O2-C3-C6-O7 -42°; C3-C6-O7-H19 43°; hydrogen bond O7-H···O2 2.11 Å | 0.0
- 2: C1-O2-C3-C4 -77°; O2-C3-C4-N5 -176°; C3-C4-N5-H15 -172°; O2-C3-C6-O7 166°; C3-C6-O7-H19 47°; hydrogen bond O7-H···N5 1.98 Å | 2.4
- 3: C1-O2-C3-C4 -53°; O2-C3-C4-N5 87°; C3-C4-N5-H15 54°; O2-C3-C6-O7 -169°; C3-C6-O7-H19 37°; hydrogen bond O7-H···O8 2.24 Å | 4.9
- 4: C1-O2-C3-C4 83°; O2-C3-C4-N5 175°; C3-C4-N5-H15 -60°; O2-C3-C6-O7 -52°; C3-C6-O7-H19 -47° | 10.1
- 5: C1-O2-C3-C4 -163°; O2-C3-C4-N5 63°; C3-C4-N5-H15 55°; O2-C3-C6-O7 53°; C3-C6-O7-H19 -41°; hydrogen bond O7-H···O2 2.21 Å | 14.9